Computed reaction thermochemistry (isolated molecules, 298.15 K, ±2 kJ/mol)

| reaction | type | heat of reaction (kJ/mol) | Gibbs energy of reaction (kJ/mol) |
| --- | --- | --- | --- |
| O=C=CCC1CO1 + C (methane) -> C=C=O (ketene) + CCC1CO1 (ethyloxirane) | exchange of groups with methane | 4.3 | -0.9 |
| O=C=CCC1CO1 + O (water) -> O=C=CCC(O)CO | opening of the epoxide with water | -97.1 | -53.0 |
| O=C=CCC1CO1 + ClCl (chlorine) -> O=C=CCC1(Cl)CO1 + Cl (hydrogen chloride) | chlorination of a saturated carbon | -133.6 | -131.0 |
| O=C=CCC1CO1 + C (methane) -> CC1CO1 (methyloxirane) + CC=C=O | exchange of groups with methane | 11.6 | 2.6 |
| O=C=CCCC(=O)O + C (methane) -> CCCC=C=O + O=CO (formic acid) | exchange of groups with methane | 42.8 | 34.0 |
| O=C=CCCC(=O)O + CN (methylamine) -> CNC(=O)CCC=C=O + O (water) | condensation of the acid with methylamine | -26.9 | -26.0 |
| O=C=CCCC(=O)O + ClCl (chlorine) -> O=C=CC(Cl)CC(=O)O + Cl (hydrogen chloride) | chlorination of a saturated carbon | -119.6 | -117.1 |
| O=C=CCCC(=O)O + ClCl (chlorine) -> O=C=CCC(Cl)C(=O)O + Cl (hydrogen chloride) | chlorination of a saturated carbon | -108.0 | -105.8 |
| O=C=CCCCO + C (methane) -> CCC=C=O + CCO (ethanol) | exchange of groups with methane | 11.4 | 2.3 |
| O=C=CCCCO + ClCl (chlorine) -> O=C=CC(Cl)CCO + Cl (hydrogen chloride) | chlorination of a saturated carbon | -130.5 | -127.7 |
| O=C=CCCCO + C (methane) -> C=C=O (ketene) + CCCCO (1-butanol) | exchange of groups with methane | 6.0 | 0.7 |
| O=C=CCCCO -> O=C=CCCC=O + [H][H] (hydrogen) | loss of hydrogen from the alcohol | 67.3 | 31.7 |
| O=C=CCCF + ClCl (chlorine) -> O=C=CCC(F)Cl + Cl (hydrogen chloride) | chlorination of a saturated carbon | -131.4 | -128.9 |
| O=C=CCCF + C (methane) -> C=C=O (ketene) + CCCF | exchange of groups with methane | 3.3 | -0.8 |
| O=C=CCCF + C (methane) -> CCC=C=O + CF (fluoromethane) | exchange of groups with methane | 24.9 | 19.8 |
| O=C=CCCF + ClCl (chlorine) -> O=C=CC(Cl)CF + Cl (hydrogen chloride) | chlorination of a saturated carbon | -119.5 | -116.8 |